# Geometry of COC(=O)/C=C/N(C)CB(O)O, C6H12BNO4 (calculated, isolated molecules, Å, at the energy minimum)

Rotational constants (GHz): 2.010, 0.373, 0.349

24
COC(=O)/C=C/N(C)CB(O)O C6H12BNO4
O -3.467 2.535 1.003
H -0.881 1.730 2.191
H -3.882 2.957 0.248
B -2.439 1.728 0.637
C 0.854 -0.807 -0.267
H -1.388 1.018 -0.858
C 2.134 -0.421 -0.852
C 0.281 0.038 0.624
H 4.063 -1.909 -2.954
C 3.832 -1.059 -2.322
H -0.993 -2.226 1.118
N -0.859 -0.161 1.325
O 2.745 0.602 -0.634
H 0.784 0.979 0.818
H 3.753 -0.151 -2.914
H -2.240 0.725 2.615
O -2.153 1.573 -0.685
H 4.603 -0.921 -1.567
C -1.637 -1.351 1.062
H 0.428 -1.755 -0.553
C -1.600 1.015 1.782
O 2.580 -1.367 -1.707
H -2.108 -1.329 0.072
H -2.413 -1.440 1.818